**Reaction thermochemistry, computed (gas phase, 298.15 K, from a machine-learned potential, ±0.8 kcal/mol)**

reaction: type | heat of reaction (kcal/mol) | Gibbs energy of reaction (kcal/mol)
- CCc1ccc2ccc(O)nc2c1 + ClCl (chlorine) ⇌ CCc1ccc2cc(Cl)c(O)nc2c1 + Cl (hydrogen chloride): chlorination of the aromatic ring | -26.6 | -26.1